**Conformers, computed (gas phase, atoms numbered as in the SMILES, hydrogens last, machine-learned potential, ±0.4 kJ/mol)**

**CC(=O)C[SiH2]C[N+](=O)[O-]**

conformer: shape, ΔE (kJ/mol)
1: C1-C2-C4-Si5 151°; C2-C4-Si5-C6 -47°; C4-Si5-C6-N7 -55°; Si5-C6-N7-O8 -105°, 0.0
2: C1-C2-C4-Si5 -173°; C2-C4-Si5-C6 179°; C4-Si5-C6-N7 -55°; Si5-C6-N7-O8 -92°, 8.8
3: C1-C2-C4-Si5 97°; C2-C4-Si5-C6 -173°; C4-Si5-C6-N7 57°; Si5-C6-N7-O8 89°, 9.0

18
CC(=O)C[SiH2]C[N+](=O)[O-] conformer 1, 0.0 kJ/mol
C 2.0371 1.4047 -0.7444
C 0.9299 1.1328 0.2307
O 1.1400 0.8785 1.4000
C -0.4882 1.1790 -0.2939
Si -1.5929 0.0294 0.6881
C -0.7388 -1.6542 0.8742
N -0.3830 -2.1932 -0.4583
O -1.0570 -3.0998 -0.9160
O 0.5553 -1.6556 -1.0394
H 2.9912 1.4432 -0.2290
H 2.0460 0.6038 -1.4844
H 1.8520 2.3391 -1.2741
H -0.8529 2.2042 -0.1758
H -0.5197 0.9546 -1.3602
H -2.8590 -0.1803 -0.0402
H -1.8740 0.5178 2.0459
H -1.3775 -2.3866 1.3571
H 0.1915 -1.5173 1.4197

18
CC(=O)C[SiH2]C[N+](=O)[O-] conformer 2, 8.8 kJ/mol
C -2.4669 -0.4056 1.8834
C -1.7428 0.3259 0.7884
O -2.1203 1.4038 0.3728
C -0.5054 -0.3147 0.2069
Si 0.3052 0.8834 -0.9815
C 1.8736 0.0492 -1.6684
N 2.7541 -0.3829 -0.5596
O 3.6156 0.3945 -0.1801
O 2.5276 -1.4778 -0.0591
H -3.3751 0.1245 2.1517
H -1.8151 -0.4855 2.7539
H -2.7011 -1.4211 1.5652
H -0.7851 -1.2429 -0.3000
H 0.1771 -0.6195 1.0043
H -0.5254 1.1550 -2.1642
H 0.7203 2.1193 -0.3036
H 2.4469 0.7398 -2.2804
H 1.6165 -0.8454 -2.2295

18
CC(=O)C[SiH2]C[N+](=O)[O-] conformer 3, 9.0 kJ/mol
C -2.4252 -1.3742 0.2128
C -1.7572 -0.3303 1.0673
O -2.3832 0.4034 1.8012
C -0.2581 -0.2157 0.9427
Si 0.1801 1.1713 -0.2362
C 2.0518 1.1620 -0.5473
N 2.4721 -0.1536 -1.0838
O 2.4513 -0.3023 -2.2955
O 2.7630 -1.0219 -0.2724
H -3.5031 -1.2599 0.2579
H -2.0781 -1.2994 -0.8182
H -2.1442 -2.3643 0.5742
H 0.1897 -1.1421 0.5802
H 0.1643 0.0276 1.9176
H -0.5022 0.9861 -1.5296
H -0.1415 2.4879 0.3354
H 2.3234 1.9108 -1.2861
H 2.5971 1.3144 0.3800

**C=C[C@H]1SCN(CCO)[C@]1(C)/C=N/[C@H]1N[C@]1(F)CCO**

1: C1-C2-C3-S4 126°; C5-N6-C7-C8 -67°; N6-C7-C8-O9 69°; C7-C8-O9-H31 -74°; N6-C10-C12-N13 -119°, 0.0
2: C1-C2-C3-S4 120°; C5-N6-C7-C8 -178°; N6-C7-C8-O9 -89°; C7-C8-O9-H31 138°; N6-C10-C12-N13 150°, 3.6
3: C1-C2-C3-S4 125°; C5-N6-C7-C8 -166°; N6-C7-C8-O9 56°; C7-C8-O9-H31 -56°; N6-C10-C12-N13 -42°; hydrogen bond O9-H···N13 2.06 Å, 4.6
4: C1-C2-C3-S4 -6°; C5-N6-C7-C8 90°; N6-C7-C8-O9 -69°; C7-C8-O9-H31 174°; N6-C10-C12-N13 -125°, 14.3
5: C1-C2-C3-S4 124°; C5-N6-C7-C8 112°; N6-C7-C8-O9 -54°; C7-C8-O9-H31 58°; N6-C10-C12-N13 -122°, 19.3

**C=C[C@H]1SCN(CCO)[C@]1(C)/C=N/[C@H]1N[C@@]1(F)CCO**

1: C1-C2-C3-S4 122°; C5-N6-C7-C8 -128°; N6-C7-C8-O9 39°; C7-C8-O9-H31 -36°; N6-C10-C12-N13 20°; hydrogen bond O9-H···N6 2.04 Å; hydrogen bond O20-H···O9 1.97 Å, 0.0
2: C1-C2-C3-S4 -7°; C5-N6-C7-C8 -161°; N6-C7-C8-O9 53°; C7-C8-O9-H31 -55°; N6-C10-C12-N13 -42°; hydrogen bond O9-H···N13 2.20 Å; hydrogen bond O20-H···O9 1.83 Å, 1.8
3: C1-C2-C3-S4 117°; C5-N6-C7-C8 75°; N6-C7-C8-O9 55°; C7-C8-O9-H31 -39°; N6-C10-C12-N13 102°; hydrogen bond O9-H···N6 2.24 Å, 7.1
4: C1-C2-C3-S4 131°; C5-N6-C7-C8 137°; N6-C7-C8-O9 -53°; C7-C8-O9-H31 45°; N6-C10-C12-N13 -108°; hydrogen bond O9-H···N6 2.25 Å, 12.3
5: C1-C2-C3-S4 124°; C5-N6-C7-C8 -169°; N6-C7-C8-O9 168°; C7-C8-O9-H31 173°; N6-C10-C12-N13 144°; hydrogen bond O20-H···N13 1.87 Å, 12.6

**C=C[C@H]1SCN(CCO)[C@@]1(C)/C=N/[C@H]1N[C@@]1(F)CCO**

1: C1-C2-C3-S4 118°; C5-N6-C7-C8 98°; N6-C7-C8-O9 177°; C7-C8-O9-H31 69°; N6-C10-C12-N13 -123°; hydrogen bond O20-H···O9 2.11 Å, 0.0
2: C1-C2-C3-S4 123°; C5-N6-C7-C8 -74°; N6-C7-C8-O9 -54°; C7-C8-O9-H31 38°; N6-C10-C12-N13 -109°; hydrogen bond O9-H···N6 2.22 Å, 4.6
3: C1-C2-C3-S4 -3°; C5-N6-C7-C8 83°; N6-C7-C8-O9 55°; C7-C8-O9-H31 -44°; N6-C10-C12-N13 -24°; hydrogen bond O9-H···N6 2.23 Å, 7.3
4: C1-C2-C3-S4 128°; C5-N6-C7-C8 -65°; N6-C7-C8-O9 69°; C7-C8-O9-H31 -78°; N6-C10-C12-N13 -169°; hydrogen bond O20-H···N13 1.88 Å, 7.9
5: C1-C2-C3-S4 3°; C5-N6-C7-C8 138°; N6-C7-C8-O9 -53°; C7-C8-O9-H31 47°; N6-C10-C12-N13 -113°; hydrogen bond O9-H···N6 2.27 Å, 12.7

**COc1cccc(/C=C/COC(C)=O)c1**

1: C1-O2-C3-C4 -179°; C6-C7-C8-C9 -173°; C8-C9-C10-O11 -114°; C9-C10-O11-C12 -78°; C10-O11-C12-C13 180°, 0.0
2: C1-O2-C3-C4 180°; C6-C7-C8-C9 175°; C8-C9-C10-O11 113°; C9-C10-O11-C12 78°; C10-O11-C12-C13 -179°, 0.0
3: C1-O2-C3-C4 1°; C6-C7-C8-C9 1°; C8-C9-C10-O11 -113°; C9-C10-O11-C12 -78°; C10-O11-C12-C13 179°, 1.2
4: C1-O2-C3-C4 180°; C6-C7-C8-C9 -168°; C8-C9-C10-O11 -112°; C9-C10-O11-C12 84°; C10-O11-C12-C13 -175°, 1.8
5: C1-O2-C3-C4 0°; C6-C7-C8-C9 9°; C8-C9-C10-O11 -123°; C9-C10-O11-C12 -177°; C10-O11-C12-C13 -179°, 2.9

**COc1cccc(/C=C\COC(C)=O)c1**

1: C1-O2-C3-C4 179°; C6-C7-C8-C9 -136°; C8-C9-C10-O11 -138°; C9-C10-O11-C12 91°; C10-O11-C12-C13 -176°, 0.0
2: C1-O2-C3-C4 -180°; C6-C7-C8-C9 -144°; C8-C9-C10-O11 -92°; C9-C10-O11-C12 -75°; C10-O11-C12-C13 178°, 0.2
3: C1-O2-C3-C4 -175°; C6-C7-C8-C9 147°; C8-C9-C10-O11 96°; C9-C10-O11-C12 -170°; C10-O11-C12-C13 -178°, 1.8
4: C1-O2-C3-C4 -179°; C6-C7-C8-C9 -134°; C8-C9-C10-O11 42°; C9-C10-O11-C12 -135°; C10-O11-C12-C13 172°, 3.1